Geometry of CS[C@H]1CC[C@H](C(C)=O)CC1, C9H16OS, computed (isolated molecules, Å, at the energy minimum):

27
CS[C@H]1CC[C@H](C(C)=O)CC1
C 0.3464 -0.5690 1.2885
C -0.0984 0.4554 -1.4229
C 0.9081 -1.2978 0.0738
H 1.5883 -2.9756 2.5260
H -2.6531 3.6371 -1.6712
C -1.9214 1.9305 -0.6064
C -0.6649 1.1868 -0.1972
H -1.7035 -0.4995 0.6052
H 2.7246 -4.0874 1.7523
H 0.1855 -2.0481 -0.2635
H 1.0631 -3.9814 1.1526
C 1.8889 -3.4140 1.5780
H 1.1089 0.1210 1.6613
H -1.4386 3.9912 -0.4246
H 0.0778 1.9249 0.1264
C 1.1664 -0.3193 -1.0671
O -3.0230 1.4455 -0.4648
H 1.9503 0.3801 -0.7609
S 2.4620 -2.1645 0.4148
C -0.9250 0.1943 0.9279
H -0.8620 -0.2348 -1.7927
H 0.1359 -1.2773 2.0903
H 1.5371 -0.8575 -1.9403
H -1.3159 0.7143 1.8034
H 0.1155 1.1609 -2.2279
C -1.7296 3.2966 -1.2140
H -0.9235 3.2876 -1.9470

Rotational constants (GHz): 2.619, 0.423, 0.390